**Computed conformers (isolated molecules, atoms numbered as in the SMILES, hydrogens last, ±0.1 kcal/mol)**

**CC(C)C[C@@H](C)OC(=O)Cc1ccc(F)cc1**

{"conformer": "1", "shape": "C1-C2-C4-C5 -60°; C2-C4-C5-C6 -176°; C4-C5-O7-C8 122°; C5-O7-C8-O9 8°; O7-C8-C10-C11 74°", "delta_e_kcal_per_mol": 0.00}
{"conformer": "2", "shape": "C1-C2-C4-C5 -176°; C2-C4-C5-C6 -172°; C4-C5-O7-C8 147°; C5-O7-C8-O9 7°; O7-C8-C10-C11 78°", "delta_e_kcal_per_mol": 0.10}
{"conformer": "3", "shape": "C1-C2-C4-C5 180°; C2-C4-C5-C6 63°; C4-C5-O7-C8 82°; C5-O7-C8-O9 5°; O7-C8-C10-C11 85°", "delta_e_kcal_per_mol": 1.62}
{"conformer": "4", "shape": "C1-C2-C4-C5 -57°; C2-C4-C5-C6 -176°; C4-C5-O7-C8 155°; C5-O7-C8-O9 -1°; O7-C8-C10-C11 159°", "delta_e_kcal_per_mol": 1.78}

**C=C[C@@H](N)S/C=C/CC(=O)O**

{"conformer": "1", "shape": "C1-C2-C3-N4 4°; C2-C3-N4-H16 63°; C2-C3-S5-C6 172°; C3-S5-C6-C7 93°; C6-C7-C8-C9 109°", "delta_e_kcal_per_mol": 0.00}
{"conformer": "2", "shape": "C1-C2-C3-N4 5°; C2-C3-N4-H16 64°; C2-C3-S5-C6 169°; C3-S5-C6-C7 135°; C6-C7-C8-C9 -124°", "delta_e_kcal_per_mol": 1.13}
{"conformer": "3", "shape": "C1-C2-C3-N4 131°; C2-C3-N4-H16 177°; C2-C3-S5-C6 65°; C3-S5-C6-C7 138°; C6-C7-C8-C9 130°", "delta_e_kcal_per_mol": 1.49}
{"conformer": "4", "shape": "C1-C2-C3-N4 -144°; C2-C3-N4-H16 65°; C2-C3-S5-C6 -68°; C3-S5-C6-C7 -130°; C6-C7-C8-C9 -128°", "delta_e_kcal_per_mol": 1.55}
{"conformer": "5", "shape": "C1-C2-C3-N4 -5°; C2-C3-N4-H16 59°; C2-C3-S5-C6 170°; C3-S5-C6-C7 -151°; C6-C7-C8-C9 114°", "delta_e_kcal_per_mol": 2.31}

**C=C[C@@H](N)S/C=C\CC(=O)O**

{"conformer": "1", "shape": "C1-C2-C3-N4 1°; C2-C3-N4-H16 65°; C2-C3-S5-C6 -64°; C3-S5-C6-C7 -148°; C6-C7-C8-C9 151°", "delta_e_kcal_per_mol": 0.00}
{"conformer": "2", "shape": "C1-C2-C3-N4 4°; C2-C3-N4-H16 -178°; C2-C3-S5-C6 169°; C3-S5-C6-C7 145°; C6-C7-C8-C9 -149°", "delta_e_kcal_per_mol": 0.32}
{"conformer": "3", "shape": "C1-C2-C3-N4 128°; C2-C3-N4-H16 58°; C2-C3-S5-C6 64°; C3-S5-C6-C7 153°; C6-C7-C8-C9 -153°", "delta_e_kcal_per_mol": 1.14}
{"conformer": "4", "shape": "C1-C2-C3-N4 129°; C2-C3-N4-H16 57°; C2-C3-S5-C6 64°; C3-S5-C6-C7 148°; C6-C7-C8-C9 130°", "delta_e_kcal_per_mol": 2.00}
{"conformer": "5", "shape": "C1-C2-C3-N4 -9°; C2-C3-N4-H16 -179°; C2-C3-S5-C6 -61°; C3-S5-C6-C7 158°; C6-C7-C8-C9 -134°", "delta_e_kcal_per_mol": 2.05}